**Geometry (calculated, isolated molecules, Å, at the energy minimum)**

27
C10H12N2O3
O 1.97 0.62 -3.75
C -0.16 -1.31 0.31
C -0.20 2.52 0.39
C 0.64 0.31 -1.22
C 0.01 0.04 -0.01
H -0.70 2.69 -0.56
C 1.06 -0.75 -2.03
O 0.54 -4.53 -1.00
C -0.49 1.12 0.93
N 0.90 -2.03 -1.72
C -2.00 0.96 1.11
H 0.87 2.69 0.27
C 1.75 -0.49 -3.33
H 2.03 -1.40 -3.87
H -2.26 -0.01 1.53
H -0.57 3.26 1.10
H -2.37 1.73 1.80
N 0.12 -3.70 -0.22
O -0.44 -3.93 0.84
H -0.14 1.73 2.97
H -0.00 -0.01 2.73
H -0.64 -1.63 1.23
C 0.30 -2.26 -0.57
H 1.29 1.06 2.18
H 0.82 1.31 -1.57
H -2.52 1.07 0.16
C 0.21 0.96 2.29

Structure: CC(C)(C)c1cc(C=O)nc([N+](=O)[O-])c1

22
C11H8N2O
H -2.77 0.15 0.63
C -0.95 0.29 -0.47
H 1.33 0.87 2.65
C -3.09 -0.13 -1.49
C -2.32 0.10 -0.35
C 2.65 -2.05 2.90
C -1.11 0.04 -2.86
N 4.10 1.81 1.45
C -0.18 0.54 0.79
H -3.08 -0.34 -3.62
H 2.92 -3.00 3.29
C 2.34 -0.96 2.48
C 1.96 0.34 1.93
C -2.48 -0.16 -2.74
H -0.65 0.04 -3.83
H 1.50 -0.35 -0.01
C 3.16 1.16 1.67
H 0.72 0.46 -1.83
C -0.34 0.26 -1.72
N 1.16 0.23 0.73
O -0.70 0.99 1.79
H -4.15 -0.28 -1.39

Structure: C#C[C@@H](C#N)NC(=O)c1ccccc1

35
C10H22O2Si
C -0.84 -3.36 -0.51
H 0.12 -1.04 1.50
H -2.09 1.12 0.09
C -0.20 3.48 -1.04
H -1.31 -2.67 -1.22
Si 0.89 -2.78 -0.11
H -3.07 3.67 0.51
C 0.77 -1.04 0.62
H 0.37 3.94 -0.23
H 2.01 -3.69 -2.12
C 0.06 1.16 0.03
C -1.26 1.30 0.78
O 0.27 -0.18 -0.40
H 1.18 1.93 -1.62
H -0.43 2.99 1.82
H 1.09 -3.91 2.10
H -0.51 1.59 -1.98
H 0.03 4.02 -1.96
C 0.16 2.01 -1.23
H -2.06 2.60 2.31
H 1.73 -4.91 0.81
O -1.60 3.63 -0.83
C 1.94 -2.71 -1.65
H -0.83 -4.35 -0.96
H 2.68 -3.56 1.42
C 1.67 -3.89 1.18
C -1.40 2.67 1.44
H 1.50 -2.02 -2.37
H 2.95 -2.37 -1.42
H -1.30 0.53 1.54
H 0.87 1.44 0.71
H 1.76 -0.68 0.96
H -1.46 -3.40 0.38
H -1.72 4.74 0.91
C -1.98 3.75 0.52

Structure: C[Si](C)(C)CO[C@@H]1CCCOCC1

33
C14H10BrN5O3
H -0.49 2.57 -3.00
N 2.36 3.84 -5.73
O 1.07 3.33 -5.47
Br -2.00 1.10 4.99
C -1.76 -0.56 4.14
C -2.10 -1.74 4.78
H 3.27 1.13 -2.47
N -2.27 -3.93 4.84
C -1.08 -1.76 2.32
O -0.28 -0.51 0.49
C -1.86 -2.90 4.03
H 0.47 -1.30 -1.28
H 1.26 0.11 -3.08
N -1.36 -2.97 2.81
H 0.23 1.70 -0.65
C 0.14 1.88 -3.56
N -1.25 -0.57 2.92
C -2.72 -3.35 6.00
N -2.64 -2.05 6.01
H -0.51 1.22 -4.14
C 2.44 1.83 -2.56
H 4.17 3.69 -4.77
H -2.24 -4.91 4.61
C 1.16 2.60 -4.36
H -3.10 -3.95 6.81
C 3.13 3.40 -4.76
H 2.48 2.50 -1.70
C 0.26 -0.38 -0.77
C 2.40 2.59 -3.85
C 1.07 1.07 -2.60
C -0.49 -1.76 0.94
C 0.48 0.84 -1.26
O -0.24 -2.76 0.32

Structure: O=C(O/C=C/[C@@H]1Cc2cnoc2C1)c1nc(Br)c2nc[nH]c2n1

23
C10H8ClF2NO
C 0.35 1.42 2.27
H 0.95 -1.58 -2.59
C -1.73 -0.63 -0.75
H -1.65 0.49 1.07
C 0.31 0.15 0.26
C -1.01 -1.22 -1.78
C 1.04 -0.44 -0.78
H 0.91 2.56 3.99
F -0.97 -2.92 -3.40
C -1.08 0.05 0.27
H 2.08 1.31 3.53
Cl -2.12 -0.82 -4.22
C -1.72 -1.93 -2.89
C 1.39 2.06 3.15
H -2.80 -0.71 -0.73
C 0.38 -1.13 -1.80
F -2.87 -2.47 -2.46
H 1.96 2.80 2.59
H -0.34 2.16 1.87
H -0.22 0.67 2.82
C 2.47 -0.34 -0.80
O 1.04 0.79 1.19
N 3.62 -0.27 -0.82

Structure: CCOc1ccc(C(F)(F)Cl)cc1C#N

39
C12H20N4O2S
H -2.78 1.42 -0.49
O -0.54 2.12 -0.23
H 1.69 1.13 -1.84
H 2.10 -1.61 2.11
C 0.69 -2.04 -0.74
O 2.36 -3.28 -1.91
N 3.46 0.02 1.86
H -2.16 -1.37 -0.78
C -0.31 1.66 2.08
C -0.67 -0.22 0.26
H 0.57 1.15 2.49
H 1.82 2.61 -0.89
H -2.02 -0.74 1.87
C 1.76 -0.25 0.41
C 3.51 0.96 0.95
C -0.51 1.27 0.64
H -0.23 -2.30 -1.27
H -1.17 1.36 2.67
H -0.82 1.16 -2.29
C -1.83 -0.33 -0.77
N -2.95 0.45 -0.28
C 1.81 -2.22 -1.74
H 0.83 -2.75 0.08
H -0.31 -1.00 2.26
C -1.06 -1.07 1.48
H -5.00 0.71 -0.49
C 2.32 1.67 -1.14
N 2.51 0.85 0.03
H 4.25 1.74 0.88
C -4.23 0.04 -0.85
H -1.15 -2.11 1.18
H -0.18 2.74 2.14
S -1.39 -0.02 -2.53
C 2.37 -0.75 1.54
H -4.47 -0.96 -0.51
H -4.23 0.05 -1.94
N 0.62 -0.64 -0.32
H 3.29 1.88 -1.60
H 2.06 -1.33 -2.33

Structure: CN[C@@H](S)[C@](C)(C(C)=O)N(CC=O)c1cncn1C